Proton affinities of COCCOC(=O)OC, calculated (isolated molecules, 298.15 K, ±0.5 kcal/mol):

ion formed: atom | proton affinity (kcal/mol)
COCCOC(=[OH+])OC: O | 212.1
COCC[OH+]C(=O)OC: O | 189.4